**Deprotonation enthalpies (calculated, isolated molecules, 298.15 K, ±0.5 kcal/mol)**

Cc1cccc(C(=O)NCS)c1:

ion formed              atom  deprotonation enthalpy (kcal/mol)
Cc1cccc(C(=O)NC[S-])c1  S     342.7
Cc1cccc(C(=O)[N-]CS)c1  N     345.6

C#Cc1nc(CN)cs1:

ion formed          atom  deprotonation enthalpy (kcal/mol)
[C-]#Cc1nc(CN)cs1   C     360.8
C#Cc1nc(C[NH-])cs1  N     390.2

CS(=O)(=O)c1nc(C#N)c[nH]1:

ion formed                      atom  deprotonation enthalpy (kcal/mol)
CS(=O)(=O)c1nc(C#N)c[n-]1       N     314.9
[CH2-]S(=O)(=O)c1nc(C#N)c[nH]1  C     349.2

CC(C#N)CCC(=O)O:

ion formed           atom  deprotonation enthalpy (kcal/mol)
CC(C#N)CCC(=O)[O-]   O     336.9
CC(C#N)C[CH-]C(=O)O  C     359.1
C[C-](C#N)CCC(=O)O   C     372.0